Conformers, computed (isolated molecules, atoms numbered as in the SMILES, hydrogens last, ±0.4 kJ/mol)

**CC#C/C=C(\B(O)O)C1CC1**

conformer: shape, energy above the lowest (kJ/mol)
1: C4-C5-B6-O7 1°; C5-B6-O7-H16 0°; C5-B6-O8-H17 -180°; C4-C5-C9-C10 -144°, 0.0
2: C4-C5-B6-O7 -1°; C5-B6-O7-H16 0°; C5-B6-O8-H17 180°; C4-C5-C9-C10 -33°, 1.5
3: C4-C5-B6-O7 173°; C5-B6-O7-H16 -3°; C5-B6-O8-H17 2°; C4-C5-C9-C10 -33°, 8.0

**CC#C/C=C(/C(=O)OC)C1CC1**

1: C4-C5-C6-O7 2°; C5-C6-O8-C9 -180°; C4-C5-C10-C11 141°, 0.0
2: C4-C5-C6-O7 179°; C5-C6-O8-C9 179°; C4-C5-C10-C11 36°, 0.6
3: C4-C5-C6-O7 -8°; C5-C6-O8-C9 -179°; C4-C5-C10-C11 111°, 1.5
4: C4-C5-C6-O7 -8°; C5-C6-O8-C9 -179°; C4-C5-C10-C11 41°, 1.5
5: C4-C5-C6-O7 170°; C5-C6-O8-C9 178°; C4-C5-C10-C11 42°, 2.4

**CC#C/C=C(\C(=O)OC)C1CC1**

1: C4-C5-C6-O7 -14°; C5-C6-O8-C9 -179°; C4-C5-C10-C11 28°, 0.0
2: C4-C5-C6-O7 -16°; C5-C6-O8-C9 -180°; C4-C5-C10-C11 29°, 0.2
3: C4-C5-C6-O7 5°; C5-C6-O8-C9 179°; C4-C5-C10-C11 -97°, 0.2
4: C4-C5-C6-O7 162°; C5-C6-O8-C9 178°; C4-C5-C10-C11 93°, 0.4
5: C4-C5-C6-O7 -170°; C5-C6-O8-C9 -179°; C4-C5-C10-C11 37°, 2.0

**CC#C/C=C(\C(C)=O)C1CC1**

1: C4-C5-C6-C7 -3°; C4-C5-C9-C10 92°, 0.0
2: C4-C5-C6-C7 -2°; C4-C5-C9-C10 39°, 1.0
3: C4-C5-C6-C7 -157°; C4-C5-C9-C10 -34°, 8.0

**CC#C/C=C(\C1CC1)P(C)C**

1: C4-C5-C6-C7 128°; C4-C5-P9-C10 21°, 0.0
2: C4-C5-C6-C7 -105°; C4-C5-P9-C10 117°, 4.1
3: C4-C5-C6-C7 -106°; C4-C5-P9-C10 116°, 4.2

**CC#C/C=C(/CC(C)=O)C1CC1**

1: C4-C5-C6-C7 116°; C5-C6-C7-C8 -65°; C4-C5-C10-C11 -37°, 0.0
2: C4-C5-C6-C7 116°; C5-C6-C7-C8 -72°; C4-C5-C10-C11 44°, 1.7
3: C4-C5-C6-C7 115°; C5-C6-C7-C8 173°; C4-C5-C10-C11 117°, 2.0
4: C4-C5-C6-C7 -115°; C5-C6-C7-C8 67°; C4-C5-C10-C11 33°, 2.1
5: C4-C5-C6-C7 114°; C5-C6-C7-C8 174°; C4-C5-C10-C11 -36°, 5.3